**Calculated conformers of C=C[C@H](COC)N/C=C\C (gas phase, atoms numbered as in the SMILES, hydrogens last, machine-learned potential, ±0.4 kJ/mol)**

{"conformer": "1", "shape": "C1-C2-C3-C4 -113°; C2-C3-C4-O5 -172°; C3-C4-O5-C6 -70°; C2-C3-N7-C8 -71°; C3-N7-C8-C9 -147°", "relative_energy_kj_per_mol": 0.00}
{"conformer": "2", "shape": "C1-C2-C3-C4 -121°; C2-C3-C4-O5 -64°; C3-C4-O5-C6 -178°; C2-C3-N7-C8 -63°; C3-N7-C8-C9 148°", "relative_energy_kj_per_mol": 0.33}
{"conformer": "3", "shape": "C1-C2-C3-C4 0°; C2-C3-C4-O5 -68°; C3-C4-O5-C6 -172°; C2-C3-N7-C8 -165°; C3-N7-C8-C9 -137°", "relative_energy_kj_per_mol": 3.70}
{"conformer": "4", "shape": "C1-C2-C3-C4 -122°; C2-C3-C4-O5 178°; C3-C4-O5-C6 174°; C2-C3-N7-C8 55°; C3-N7-C8-C9 135°", "relative_energy_kj_per_mol": 7.42}
{"conformer": "5", "shape": "C1-C2-C3-C4 -115°; C2-C3-C4-O5 68°; C3-C4-O5-C6 -179°; C2-C3-N7-C8 -64°; C3-N7-C8-C9 -151°", "relative_energy_kj_per_mol": 9.98}